Vibrations of CC(=O)CC(=O)/C=C(\O)C(C)C, C9H14O3, computed (gas phase, harmonic):

Harmonic vibrations (cm^-1): 14, 32, 44, 80, 118, 138, 165, 174, 218, 250, 278, 291, 316, 356, 396, 435, 497, 539, 586, 661, 721, 748, 798, 843, 852, 905, 939, 941, 951, 959, 982, 1023, 1052, 1102, 1133, 1135, 1181, 1203, 1233, 1274, 1290, 1346, 1362, 1400, 1401, 1408, 1421, 1468, 1476, 1480, 1485, 1495, 1499, 1509, 1522, 1647, 1679, 1777, 3043, 3044, 3044, 3065, 3079, 3114, 3121, 3123, 3128, 3133, 3152, 3167, 3194, 3225
Zero-point energy: 573.4 kJ/mol
Entropy at 298.15 K (vibrations below 60 cm^-1 counted as 60): 486.6 J/(mol K)
Rotational constants (GHz): 1.761, 0.445, 0.412